Bond lengths and angles (calculated, isolated molecules, atoms numbered as in the SMILES, hydrogens last):

C=Cc1ccc(C(=O)C[C@H]2C[C@H](/C=C\Cl)C[C@H](OCC)S2)cc1

{"bond": "C1=C2", "length_angstrom": 1.337}
{"bond": "C2-C3", "length_angstrom": 1.468}
{"bond": "C3:C4", "length_angstrom": 1.402}
{"bond": "C4:C5", "length_angstrom": 1.383}
{"bond": "C5:C6", "length_angstrom": 1.398}
{"bond": "C6-C7", "length_angstrom": 1.494}
{"bond": "C7=O8", "length_angstrom": 1.214}
{"bond": "C7-C9", "length_angstrom": 1.516}
{"bond": "C9-C10", "length_angstrom": 1.526}
{"bond": "C10-C11", "length_angstrom": 1.519}
{"bond": "C11-C12", "length_angstrom": 1.538}
{"bond": "C12-C13", "length_angstrom": 1.505}
{"bond": "C13=C14", "length_angstrom": 1.330}
{"bond": "C14-Cl15", "length_angstrom": 1.733}
{"bond": "C12-C16", "length_angstrom": 1.535}
{"bond": "C16-C17", "length_angstrom": 1.523}
{"bond": "C17-O18", "length_angstrom": 1.406}
{"bond": "O18-C19", "length_angstrom": 1.423}
{"bond": "C19-C20", "length_angstrom": 1.508}
{"bond": "C17-S21", "length_angstrom": 1.824}
{"bond": "C6:C22", "length_angstrom": 1.393}
{"bond": "C22:C23", "length_angstrom": 1.390}
{"bond": "C23:C3", "length_angstrom": 1.396}
{"bond": "S21-C10", "length_angstrom": 1.817}

{"angle": "C1-C2-C3", "value_degrees": 126.4}
{"angle": "C2-C3-C4", "value_degrees": 122.9}
{"angle": "C2-C3-C23", "value_degrees": 118.8}
{"angle": "C4-C3-C23", "value_degrees": 118.2}
{"angle": "C3-C4-C5", "value_degrees": 120.8}
{"angle": "C4-C5-C6", "value_degrees": 120.7}
{"angle": "C5-C6-C7", "value_degrees": 118.3}
{"angle": "C5-C6-C22", "value_degrees": 118.9}
{"angle": "C7-C6-C22", "value_degrees": 122.7}
{"angle": "C6-C7-O8", "value_degrees": 120.6}
{"angle": "C6-C7-C9", "value_degrees": 118.3}
{"angle": "O8-C7-C9", "value_degrees": 121.2}
{"angle": "C7-C9-C10", "value_degrees": 112.0}
{"angle": "C9-C10-C11", "value_degrees": 113.3}

C=Cc1ccc(C(=O)C[C@H]2C[C@H](/C=C\Cl)C[C@@H](OCC)S2)cc1

{"bond": "C1=C2", "length_angstrom": 1.336}
{"bond": "C2-C3", "length_angstrom": 1.468}
{"bond": "C3:C4", "length_angstrom": 1.399}
{"bond": "C4:C5", "length_angstrom": 1.385}
{"bond": "C5:C6", "length_angstrom": 1.395}
{"bond": "C6-C7", "length_angstrom": 1.493}
{"bond": "C7=O8", "length_angstrom": 1.215}
{"bond": "C7-C9", "length_angstrom": 1.516}
{"bond": "C9-C10", "length_angstrom": 1.524}
{"bond": "C10-C11", "length_angstrom": 1.526}
{"bond": "C11-C12", "length_angstrom": 1.533}
{"bond": "C12-C13", "length_angstrom": 1.506}
{"bond": "C13=C14", "length_angstrom": 1.331}
{"bond": "C14-Cl15", "length_angstrom": 1.730}
{"bond": "C12-C16", "length_angstrom": 1.532}
{"bond": "C16-C17", "length_angstrom": 1.517}
{"bond": "C17-O18", "length_angstrom": 1.411}
{"bond": "O18-C19", "length_angstrom": 1.421}
{"bond": "C19-C20", "length_angstrom": 1.508}
{"bond": "C17-S21", "length_angstrom": 1.821}
{"bond": "C6:C22", "length_angstrom": 1.398}
{"bond": "C22:C23", "length_angstrom": 1.386}
{"bond": "C23:C3", "length_angstrom": 1.398}
{"bond": "S21-C10", "length_angstrom": 1.820}

{"angle": "C1-C2-C3", "value_degrees": 126.3}
{"angle": "C2-C3-C4", "value_degrees": 118.9}
{"angle": "C2-C3-C23", "value_degrees": 122.8}
{"angle": "C4-C3-C23", "value_degrees": 118.3}
{"angle": "C3-C4-C5", "value_degrees": 121.1}
{"angle": "C4-C5-C6", "value_degrees": 120.3}
{"angle": "C5-C6-C7", "value_degrees": 118.5}
{"angle": "C5-C6-C22", "value_degrees": 118.9}
{"angle": "C7-C6-C22", "value_degrees": 122.6}
{"angle": "C6-C7-O8", "value_degrees": 120.5}
{"angle": "C6-C7-C9", "value_degrees": 118.3}
{"angle": "O8-C7-C9", "value_degrees": 121.2}
{"angle": "C7-C9-C10", "value_degrees": 112.5}
{"angle": "C9-C10-C11", "value_degrees": 113.0}

N#Cc1ccc(/C=C/[C@H]2C[C@H]2C#N)cc1

{"bond": "N1#C2", "length_angstrom": 1.158}
{"bond": "C2-C3", "length_angstrom": 1.434}
{"bond": "C3:C4", "length_angstrom": 1.397}
{"bond": "C4:C5", "length_angstrom": 1.384}
{"bond": "C5:C6", "length_angstrom": 1.400}
{"bond": "C6-C7", "length_angstrom": 1.467}
{"bond": "C7=C8", "length_angstrom": 1.337}
{"bond": "C8-C9", "length_angstrom": 1.479}
{"bond": "C9-C10", "length_angstrom": 1.492}
{"bond": "C10-C11", "length_angstrom": 1.512}
{"bond": "C11-C12", "length_angstrom": 1.438}
{"bond": "C12#N13", "length_angstrom": 1.157}
{"bond": "C6:C14", "length_angstrom": 1.398}
{"bond": "C14:C15", "length_angstrom": 1.386}
{"bond": "C15:C3", "length_angstrom": 1.395}
{"bond": "C11-C9", "length_angstrom": 1.524}

{"angle": "N1-C2-C3", "value_degrees": 179.8}
{"angle": "C2-C3-C4", "value_degrees": 120.0}
{"angle": "C2-C3-C15", "value_degrees": 120.0}
{"angle": "C4-C3-C15", "value_degrees": 120.0}
{"angle": "C3-C4-C5", "value_degrees": 119.9}
{"angle": "C4-C5-C6", "value_degrees": 120.8}
{"angle": "C5-C6-C7", "value_degrees": 122.1}
{"angle": "C5-C6-C14", "value_degrees": 118.7}
{"angle": "C7-C6-C14", "value_degrees": 119.2}
{"angle": "C6-C7-C8", "value_degrees": 125.0}
{"angle": "C7-C8-C9", "value_degrees": 124.3}
{"angle": "C8-C9-C10", "value_degrees": 121.7}
{"angle": "C8-C9-C11", "value_degrees": 119.4}
{"angle": "C10-C9-C11", "value_degrees": 60.2}

N#Cc1ccc(/C=C/[C@H]2C[C@@H]2C#N)cc1

{"bond": "N1#C2", "length_angstrom": 1.158}
{"bond": "C2-C3", "length_angstrom": 1.434}
{"bond": "C3:C4", "length_angstrom": 1.394}
{"bond": "C4:C5", "length_angstrom": 1.386}
{"bond": "C5:C6", "length_angstrom": 1.398}
{"bond": "C6-C7", "length_angstrom": 1.465}
{"bond": "C7=C8", "length_angstrom": 1.339}
{"bond": "C8-C9", "length_angstrom": 1.469}
{"bond": "C9-C10", "length_angstrom": 1.501}
{"bond": "C10-C11", "length_angstrom": 1.505}
{"bond": "C11-C12", "length_angstrom": 1.437}
{"bond": "C12#N13", "length_angstrom": 1.157}
{"bond": "C6:C14", "length_angstrom": 1.401}
{"bond": "C14:C15", "length_angstrom": 1.383}
{"bond": "C15:C3", "length_angstrom": 1.398}
{"bond": "C11-C9", "length_angstrom": 1.523}

{"angle": "N1-C2-C3", "value_degrees": 180.0}
{"angle": "C2-C3-C4", "value_degrees": 120.1}
{"angle": "C2-C3-C15", "value_degrees": 120.0}
{"angle": "C4-C3-C15", "value_degrees": 119.9}
{"angle": "C3-C4-C5", "value_degrees": 119.6}
{"angle": "C4-C5-C6", "value_degrees": 121.3}
{"angle": "C5-C6-C7", "value_degrees": 118.8}
{"angle": "C5-C6-C14", "value_degrees": 118.4}
{"angle": "C7-C6-C14", "value_degrees": 122.8}
{"angle": "C6-C7-C8", "value_degrees": 126.0}
{"angle": "C7-C8-C9", "value_degrees": 123.5}
{"angle": "C8-C9-C10", "value_degrees": 119.9}
{"angle": "C8-C9-C11", "value_degrees": 118.0}
{"angle": "C10-C9-C11", "value_degrees": 59.7}

CC(C)(CCC(=O)[C@]12CCCC[C@@H]1CCC2)c1ccncc1

{"bond": "C1-C2", "length_angstrom": 1.527}
{"bond": "C2-C3", "length_angstrom": 1.533}
{"bond": "C2-C4", "length_angstrom": 1.539}
{"bond": "C4-C5", "length_angstrom": 1.519}
{"bond": "C5-C6", "length_angstrom": 1.520}
{"bond": "C6=O7", "length_angstrom": 1.214}
{"bond": "C6-C8", "length_angstrom": 1.530}
{"bond": "C8-C9", "length_angstrom": 1.528}
{"bond": "C9-C10", "length_angstrom": 1.532}
{"bond": "C10-C11", "length_angstrom": 1.530}
{"bond": "C11-C12", "length_angstrom": 1.532}
{"bond": "C12-C13", "length_angstrom": 1.518}
{"bond": "C13-C14", "length_angstrom": 1.530}
{"bond": "C14-C15", "length_angstrom": 1.551}
{"bond": "C15-C16", "length_angstrom": 1.543}
{"bond": "C2-C17", "length_angstrom": 1.522}
{"bond": "C17:C18", "length_angstrom": 1.392}
{"bond": "C18:C19", "length_angstrom": 1.393}
{"bond": "C19:N20", "length_angstrom": 1.332}
{"bond": "N20:C21", "length_angstrom": 1.337}
{"bond": "C21:C22", "length_angstrom": 1.387}
{"bond": "C13-C8", "length_angstrom": 1.536}
{"bond": "C22:C17", "length_angstrom": 1.398}
{"bond": "C16-C8", "length_angstrom": 1.540}

{"angle": "C1-C2-C3", "value_degrees": 108.3}
{"angle": "C1-C2-C4", "value_degrees": 109.9}
{"angle": "C1-C2-C17", "value_degrees": 112.1}
{"angle": "C3-C2-C4", "value_degrees": 108.3}
{"angle": "C3-C2-C17", "value_degrees": 108.7}
{"angle": "C4-C2-C17", "value_degrees": 109.5}
{"angle": "C2-C4-C5", "value_degrees": 114.2}
{"angle": "C4-C5-C6", "value_degrees": 112.9}
{"angle": "C5-C6-O7", "value_degrees": 120.6}
{"angle": "C5-C6-C8", "value_degrees": 116.7}
{"angle": "O7-C6-C8", "value_degrees": 122.7}
{"angle": "C6-C8-C9", "value_degrees": 110.8}
{"angle": "C6-C8-C13", "value_degrees": 113.5}
{"angle": "C6-C8-C16", "value_degrees": 106.6}